## Calculated bond strengths (isolated molecules, 298.15 K, some bonds left out, from a machine-learned potential, ±2 kJ/mol)

### C#CCN=CCC=C

bond: radicals formed, bond dissociation enthalpy (kJ/mol)
- C-N: C#C[CH2] + C=CCC=[N], 257.5
- C-C: [CH]=NCC#C + [CH2]C=C, 318.2
- C-H: C#CCN=C[CH]C=C + [H], 325.2
- C-H: C#C[CH]N=CCC=C + [H], 334.3
- C-C: C#CCN=C[CH2] + [CH]=C, 374.5
- C-H: C#CCN=[C]CC=C + [H], 410.4
- C-H: C#CCN=CC[C]=C + [H], 453.7
- C-C: [C]#C + [CH2]N=CCC=C, 464.0
- C-H: [CH]=CCC=NCC#C + [H], 465.5
- C-H: [C]#CCN=CCC=C + [H], 558.1

### CS(=O)(=O)COCO

- C-S: C[S](=O)=O + [CH2]OCO, 292.3
- C-S: [CH3] + O=[S](=O)COCO, 304.2
- C-O: [CH2]S(C)(=O)=O + [O]CO, 367.6
- C-O: CS(=O)(=O)C[O] + [CH2]O, 393.2
- C-H: CS(=O)(=O)[CH]OCO + [H], 403.7
- C-H: CS(=O)(=O)CO[CH]O + [H], 405.3
- C-O: [CH2]OCS(C)(=O)=O + [OH], 424.8
- C-H: [CH2]S(=O)(=O)COCO + [H], 439.4
- O-H: CS(=O)(=O)COC[O] + [H], 445.8

### C#CCOc1nncs1

- C-O: C#C[CH2] + [O]c1nncs1, 212.2
- C-H: C#C[CH]Oc1nncs1 + [H], 369.3
- C-O: C#CC[O] + [c]1nncs1, 440.5
- C-H: C#CCOc1nn[c]s1 + [H], 473.5
- C-C: [C]#C + [CH2]Oc1nncs1, 508.9
- C-H: [C]#CCOc1nncs1 + [H], 560.6

### CC(=O)CC(O)(O)COc1ccccc1

- C-O: [CH2]C(O)(O)CC(C)=O + [O]c1ccccc1, 282.9
- C-C: [CH2]C(C)=O + O[C](O)COc1ccccc1, 353.7
- C-C: CC(=O)C[C](O)O + [CH2]Oc1ccccc1, 354.2
- C-C: [CH3] + O=[C]CC(O)(O)COc1ccccc1, 363.6
- C-C: C[C]=O + [CH2]C(O)(O)COc1ccccc1, 363.6
- C-H: CC(=O)[CH]C(O)(O)COc1ccccc1 + [H], 402.0
- C-H: [CH2]C(=O)CC(O)(O)COc1ccccc1 + [H], 403.5
- C-H: CC(=O)CC(O)(O)[CH]Oc1ccccc1 + [H], 405.8
- C-O: CC(=O)C[C](O)COc1ccccc1 + [OH], 413.7
- C-O: CC(=O)CC(O)(O)C[O] + [c]1ccccc1, 424.9
- O-H: CC(=O)CC([O])(O)COc1ccccc1 + [H], 457.5
- C-H: CC(=O)CC(O)(O)COc1c[c]ccc1 + [H], 470.7
- C-H: CC(=O)CC(O)(O)COc1[c]cccc1 + [H], 471.7
- C-H: CC(=O)CC(O)(O)COc1cc[c]cc1 + [H], 475.8

### CC(=O)NC1(O)CS1

- C-C: [CH3] + O=[C]NC1(O)CS1, 381.2
- C-H: [CH2]C(=O)NC1(O)CS1 + [H], 411.2
- C-O: CC(=O)N[C]1CS1 + [OH], 413.6
- C-N: CC([NH])=O + O[C]1CS1, 414.9

### O=COCCCC(=O)O

- C-C: [CH2]COC=O + [CH2]C(=O)O, 365.7
- C-C: [CH2]OC=O + [CH2]CC(=O)O, 377.3
- C-O: [O]C=O + [CH2]CCC(=O)O, 387.0
- C-C: [CH2]CCOC=O + O=[C]O, 391.6
- C-H: O=COCC[CH]C(=O)O + [H], 397.9
- C-H: O=CO[CH]CCC(=O)O + [H], 413.0
- C-H: O=[C]OCCCC(=O)O + [H], 413.1
- C-O: [CH]=O + [O]CCCC(=O)O, 415.9
- C-H: O=COC[CH]CC(=O)O + [H], 420.9
- C-O: O=[C]CCCOC=O + [OH], 459.7
- O-H: [O]C(=O)CCCOC=O + [H], 461.5

### Nc1ccc(C2CCC(CCl)C2=O)cc1

- C-H: Nc1ccc([C]2CCC(CCl)C2=O)cc1 + [H], 319.7
- C-C: Nc1ccc(C2CC[CH]C2=O)cc1 + [CH2]Cl, 335.8
- C-Cl: [CH2]C1CCC(c2ccc(N)cc2)C1=O + [Cl], 354.9
- C-H: Nc1ccc(C2CC[C](CCl)C2=O)cc1 + [H], 371.6
- N-H: [NH]c1ccc(C2CCC(CCl)C2=O)cc1 + [H], 378.6
- C-C: Nc1cc[c]cc1 + O=C1[CH]CCC1CCl, 393.6
- C-H: Nc1ccc(C2CCC([CH]Cl)C2=O)cc1 + [H], 409.4
- C-H: Nc1ccc(C2[CH]CC(CCl)C2=O)cc1 + [H], 411.0
- C-H: Nc1ccc(C2C[CH]C(CCl)C2=O)cc1 + [H], 412.8
- C-N: [NH2] + O=C1C(CCl)CCC1c1cc[c]cc1, 435.8
- C-H: Nc1c[c]c(C2CCC(CCl)C2=O)cc1 + [H], 466.8
- C-H: Nc1[c]cc(C2CCC(CCl)C2=O)cc1 + [H], 473.1